Heats of reaction, calculated (isolated molecules, 298.15 K, ±0.03 eV)

{"reaction": "CC(=O)OCC(=O)CF + O (water) ⇌ CC(=O)OCC(O)(O)CF", "type": "hydration of the carbonyl group", "reaction_enthalpy_ev": -0.384, "gibbs_energy_of_reaction_ev": 0.140, "log10_k": -2.4}
{"reaction": "CC(=O)OCC(=O)CF + CN (methylamine) ⇌ CN=C(CF)COC(C)=O + O (water)", "type": "imine formation with methylamine", "reaction_enthalpy_ev": -0.013, "gibbs_energy_of_reaction_ev": 0.029, "log10_k": -0.5}
{"reaction": "CC(=O)OCC(=O)S(C)(=O)=O + ClCl (chlorine) ⇌ CS(=O)(=O)C(=O)COC(=O)CCl + Cl (hydrogen chloride)", "type": "chlorination of a saturated carbon", "reaction_enthalpy_ev": -0.957, "gibbs_energy_of_reaction_ev": -0.894, "log10_k": 15.1}
{"reaction": "CC(=O)OCC(=O)S(C)(=O)=O + C (methane) ⇌ CC(=O)S(C)(=O)=O + COC(C)=O (methyl acetate)", "type": "exchange of groups with methane", "reaction_enthalpy_ev": 0.004, "gibbs_energy_of_reaction_ev": -0.129, "log10_k": 2.2}
{"reaction": "CC(=O)OCC(=O)c1ccc(C(F)(F)F)cc1 + C (methane) ⇌ CC(=O)OCC=O + Cc1ccc(C(F)(F)F)cc1", "type": "exchange of groups with methane", "reaction_enthalpy_ev": 0.387, "gibbs_energy_of_reaction_ev": 0.227, "log10_k": -3.8}
{"reaction": "CC(=O)OCC(=O)c1ccc(C(F)(F)F)cc1 + CO (methanol) ⇌ COC(O)(COC(C)=O)c1ccc(C(F)(F)F)cc1", "type": "addition of methanol to the carbonyl group", "reaction_enthalpy_ev": -0.500, "gibbs_energy_of_reaction_ev": 0.083, "log10_k": -1.4}
{"reaction": "CC(=O)OCC(=O)c1ccc(C)cc1 + O[N+](=O)[O-] (nitric acid) ⇌ CC(=O)OCC(=O)c1ccc(C)c([N+](=O)[O-])c1 + O (water)", "type": "nitration of the aromatic ring with nitric acid", "reaction_enthalpy_ev": -1.195, "gibbs_energy_of_reaction_ev": -1.095, "log10_k": 18.5}
{"reaction": "CC(=O)OCC(=O)c1ccc(C)cc1 + O[N+](=O)[O-] (nitric acid) ⇌ CC(=O)OCC(=O)c1ccc(C)cc1[N+](=O)[O-] + O (water)", "type": "nitration of the aromatic ring with nitric acid", "reaction_enthalpy_ev": -1.177, "gibbs_energy_of_reaction_ev": -1.092, "log10_k": 18.5}
{"reaction": "CC(=O)[Si](C)(C)C + O (water) ⇌ CC(O)(O)[Si](C)(C)C", "type": "hydration of the carbonyl group", "reaction_enthalpy_ev": -0.270, "gibbs_energy_of_reaction_ev": 0.257, "log10_k": -4.3}
{"reaction": "CC(=O)[Si](C)(C)C + C (methane) ⇌ CC (ethane) + C[Si](C)(C)C=O", "type": "exchange of groups with methane", "reaction_enthalpy_ev": 0.473, "gibbs_energy_of_reaction_ev": 0.438, "log10_k": -7.4}
{"reaction": "CC(=O)c1ccncc1 + CN (methylamine) ⇌ CN=C(C)c1ccncc1 + O (water)", "type": "imine formation with methylamine", "reaction_enthalpy_ev": -0.041, "gibbs_energy_of_reaction_ev": 0.008, "log10_k": -0.1}
{"reaction": "CC(=O)c1ccncc1 + NO (hydroxylamine) ⇌ CC(=NO)c1ccncc1 + O (water)", "type": "oxime formation", "reaction_enthalpy_ev": -0.483, "gibbs_energy_of_reaction_ev": -0.431, "log10_k": 7.3}